Computed proton affinities (gas phase, 298.15 K, ±3 kJ/mol)

CC(=O)NN1CCC(Cc2ccccc2)CC1=O

ion formed	atom	proton affinity (kJ/mol)
CC(=O)NN1CCC(Cc2ccccc2)CC1=[OH+]	O	922.4
CC(=[OH+])NN1CCC(Cc2ccccc2)CC1=O	O	911.0

CC(=O)NN1CCC(N(C)C)CC1=O

ion formed	atom	proton affinity (kJ/mol)
CC(=O)NN1CCC([NH+](C)C)CC1=O	N	1011.4
CC(=O)NN1CCC(N(C)C)CC1=[OH+]	O	929.4
CC(=[OH+])NN1CCC(N(C)C)CC1=O	O	911.5